Heats of reaction, computed (gas phase, 298.15 K, machine-learned potential, ±4 kJ/mol):

| reaction | type | heat of reaction (kJ/mol) |
| --- | --- | --- |
| CN(C)COc1cccc(CO)c1 + ClCl (chlorine) ⇌ CN(C)COc1cccc(CO)c1Cl + Cl (hydrogen chloride) | chlorination of the aromatic ring | -117 |
| CN(C)COc1cccc(CO)c1 + O[N+](=O)[O-] (nitric acid) ⇌ CN(C)COc1cccc(CO)c1[N+](=O)[O-] + O (water) | nitration of the aromatic ring with nitric acid | -113 |
| CN(C)COc1cccc(CO)c1 + C (methane) ⇌ CO (methanol) + Cc1cccc(OCN(C)C)c1 | exchange of groups with methane | 21 |
| CN(C)COc1cccc(CO)c1 + O[N+](=O)[O-] (nitric acid) ⇌ CN(C)COc1cc(CO)cc([N+](=O)[O-])c1 + O (water) | nitration of the aromatic ring with nitric acid | -128 |
| CN(C)COc1cccc(CO)c1 + ClCl (chlorine) ⇌ CN(CCl)COc1cccc(CO)c1 + Cl (hydrogen chloride) | chlorination of a saturated carbon | -137 |
| CN(C)COc1cccc(CO)c1 + ClCl (chlorine) ⇌ CN(C)COc1cccc(C(O)Cl)c1 + Cl (hydrogen chloride) | chlorination of a saturated carbon | -136 |
| CN(C)COc1cccc(CO)c1 + ClCl (chlorine) ⇌ CN(C)COc1cc(Cl)cc(CO)c1 + Cl (hydrogen chloride) | chlorination of the aromatic ring | -123 |
| CN(C)COc1cccc(CO)c1 ⇌ CN(C)COc1cccc(C=O)c1 + [H][H] (hydrogen) | loss of hydrogen from the alcohol | 56 |
| CN(C)COc1cccc(Cc2ccccc2)c1 + ClCl (chlorine) ⇌ CN(C)COc1cccc(Cc2ccc(Cl)cc2)c1 + Cl (hydrogen chloride) | chlorination of the aromatic ring | -122 |
| CN(C)COc1cccc(Cc2ccccc2)c1 + O[N+](=O)[O-] (nitric acid) ⇌ CN(C)COc1cccc(Cc2ccccc2)c1[N+](=O)[O-] + O (water) | nitration of the aromatic ring with nitric acid | -109 |
| CN(C)COc1cccc(Cc2ccccc2)c1 + O[N+](=O)[O-] (nitric acid) ⇌ CN(C)COc1ccc([N+](=O)[O-])c(Cc2ccccc2)c1 + O (water) | nitration of the aromatic ring with nitric acid | -124 |
| CN(C)COc1cccc(Cc2ccccc2)c1 + C (methane) ⇌ Cc1cccc(OCN(C)C)c1 + Cc1ccccc1 (toluene) | exchange of groups with methane | 12 |
| CN(C)COc1cccc(Cc2ccccc2)c1 + ClCl (chlorine) ⇌ CN(C)COc1cccc(C(Cl)c2ccccc2)c1 + Cl (hydrogen chloride) | chlorination of a saturated carbon | -117 |
| CN(C)COc1cccc(Cc2ccccc2)c1 + ClCl (chlorine) ⇌ CN(CCl)COc1cccc(Cc2ccccc2)c1 + Cl (hydrogen chloride) | chlorination of a saturated carbon | -135 |
| CN(C)COc1cccc(Cc2ccccc2)c1 + ClCl (chlorine) ⇌ CN(C)COc1cccc(Cc2ccccc2Cl)c1 + Cl (hydrogen chloride) | chlorination of the aromatic ring | -125 |
| CN(C)COc1cccc(F)c1 + O[N+](=O)[O-] (nitric acid) ⇌ CN(C)COc1ccc([N+](=O)[O-])c(F)c1 + O (water) | nitration of the aromatic ring with nitric acid | -103 |
| CN(C)COc1cccc(F)c1 + ClCl (chlorine) ⇌ CN(C)COc1ccc(Cl)c(F)c1 + Cl (hydrogen chloride) | chlorination of the aromatic ring | -110 |
| CN(C)COc1cccc(F)c1 + ClCl (chlorine) ⇌ CN(C)C(Cl)Oc1cccc(F)c1 + Cl (hydrogen chloride) | chlorination of a saturated carbon | -140 |
| CN(C)COc1cccc(F)c1 + ClCl (chlorine) ⇌ CN(C)COc1cc(F)ccc1Cl + Cl (hydrogen chloride) | chlorination of the aromatic ring | -115 |
| CN(C)COc1cccc(F)c1 + ClCl (chlorine) ⇌ CN(CCl)COc1cccc(F)c1 + Cl (hydrogen chloride) | chlorination of a saturated carbon | -136 |
| CN(C)COc1cccc(F)c1 + O[N+](=O)[O-] (nitric acid) ⇌ CN(C)COc1cc(F)ccc1[N+](=O)[O-] + O (water) | nitration of the aromatic ring with nitric acid | -107 |
| CN(C)COc1cccc(N(C)C)c1 + ClCl (chlorine) ⇌ CN(CCl)COc1cccc(N(C)C)c1 + Cl (hydrogen chloride) | chlorination of a saturated carbon | -132 |
| CN(C)COc1cccc(N(C)C)c1 + O[N+](=O)[O-] (nitric acid) ⇌ CN(C)COc1cccc(N(C)C)c1[N+](=O)[O-] + O (water) | nitration of the aromatic ring with nitric acid | -97 |
| CN(C)COc1cccc(N(C)C)c1 + ClCl (chlorine) ⇌ CN(C)c1cccc(OC(Cl)N(C)C)c1 + Cl (hydrogen chloride) | chlorination of a saturated carbon | -143 |
| CN(C)COc1cccc(N(C)C)c1 + ClCl (chlorine) ⇌ CN(C)COc1cc(Cl)cc(N(C)C)c1 + Cl (hydrogen chloride) | chlorination of the aromatic ring | -126 |
| CN(C)COc1cccc(N(C)C)c1 + O[N+](=O)[O-] (nitric acid) ⇌ CN(C)COc1ccc([N+](=O)[O-])c(N(C)C)c1 + O (water) | nitration of the aromatic ring with nitric acid | -112 |
| CN(C)COc1cccc(N(C)C)c1 + ClCl (chlorine) ⇌ CN(C)COc1cccc(N(C)C)c1Cl + Cl (hydrogen chloride) | chlorination of the aromatic ring | -109 |
| CN(C)COc1cccc([N+](=O)[O-])c1 + 3 [H][H] (hydrogen) ⇌ CN(C)COc1cccc(N)c1 + 2 O (water) | reduction of the nitro group with hydrogen | -456 |
| CN(C)COc1cccc([N+](=O)[O-])c1 + ClCl (chlorine) ⇌ CN(C)COc1ccc(Cl)c([N+](=O)[O-])c1 + Cl (hydrogen chloride) | chlorination of the aromatic ring | -89 |
| CN(C)COc1cccc([N+](=O)[O-])c1 + O[N+](=O)[O-] (nitric acid) ⇌ CN(C)COc1cccc([N+](=O)[O-])c1[N+](=O)[O-] + O (water) | nitration of the aromatic ring with nitric acid | -74 |
| CN(C)COc1cccc([N+](=O)[O-])c1 + ClCl (chlorine) ⇌ CN(CCl)COc1cccc([N+](=O)[O-])c1 + Cl (hydrogen chloride) | chlorination of a saturated carbon | -136 |
| CN(C)COc1cccc([N+](=O)[O-])c1 + ClCl (chlorine) ⇌ CN(C)COc1cc(Cl)cc([N+](=O)[O-])c1 + Cl (hydrogen chloride) | chlorination of the aromatic ring | -117 |
| CN(C)COc1cccc([N+](=O)[O-])c1 + O[N+](=O)[O-] (nitric acid) ⇌ CN(C)COc1cc([N+](=O)[O-])ccc1[N+](=O)[O-] + O (water) | nitration of the aromatic ring with nitric acid | -95 |
| CN(C)COc1cccc([N+](=O)[O-])c1 + ClCl (chlorine) ⇌ CN(C)C(Cl)Oc1cccc([N+](=O)[O-])c1 + Cl (hydrogen chloride) | chlorination of a saturated carbon | -138 |
| CN(C)c1cccc(OCBr)c1 + ClCl (chlorine) ⇌ CN(C)c1cc(OCBr)ccc1Cl + Cl (hydrogen chloride) | chlorination of the aromatic ring | -112 |
| CN(C)c1cccc(OCBr)c1 + O[N+](=O)[O-] (nitric acid) ⇌ CN(C)c1cc(OCBr)ccc1[N+](=O)[O-] + O (water) | nitration of the aromatic ring with nitric acid | -101 |
| CN(C)c1cccc(OCBr)c1 + ClCl (chlorine) ⇌ CN(CCl)c1cccc(OCBr)c1 + Cl (hydrogen chloride) | chlorination of a saturated carbon | -138 |
| CN(C)c1cccc(OCBr)c1 + O[N+](=O)[O-] (nitric acid) ⇌ CN(C)c1cc(OCBr)cc([N+](=O)[O-])c1 + O (water) | nitration of the aromatic ring with nitric acid | -130 |
| CN(C)c1cccc(OCBr)c1 + N (ammonia) ⇌ CN(C)c1cccc(OCN)c1 + Br (hydrogen bromide) | exchange of bromine for amino | -2 |
| CN(C)c1cccc(OCBr)c1 + Cl (hydrogen chloride) ⇌ CN(C)c1cccc(OCCl)c1 + Br (hydrogen bromide) | exchange of bromine for chlorine | 7 |
| CN(C)c1cccc(OCBr)c1 + ClCl (chlorine) ⇌ CN(C)c1cccc(OC(Cl)Br)c1 + Cl (hydrogen chloride) | chlorination of a saturated carbon | -106 |
| CN(C)c1cccc(OCBr)c1 + ClCl (chlorine) ⇌ CN(C)c1cc(Cl)cc(OCBr)c1 + Cl (hydrogen chloride) | chlorination of the aromatic ring | -124 |